Fish cut from silicon carbide, C18H40Si15, heated, 1.5 ps at each temperature, computed:

| temperature (K) | bonds left from before heating | pieces | outcome |
| --- | --- | --- | --- |
| 300 | 100% | 1 | holds its shape |
| 700 | 100% | 1 | holds its shape |
| 1100 | 100% | 1 | holds its shape |
| 1600 | 100% | 1 | holds its shape |
| 2200 | 100% | 1 | holds its shape |

---

Letter cut from silicon carbide, C10H28Si11, heated, 1.5 ps at each temperature:

temperature (K): 300, 700, 1100, 1600, 2200
bonds left from before heating: 100%, 100%, 100%, 100%, 100%
pieces: 1, 1, 1, 1, 1
outcome: holds its shape, holds its shape, holds its shape, holds its shape, holds its shape

Relaxed (Å):
C -4.95 -0.77 0.74
Si -4.36 -2.12 1.90
Si -3.73 0.57 0.26
Si -4.57 -0.31 4.38
C -3.43 -1.36 3.34
C -3.16 -1.11 7.93
C -2.75 1.19 1.74
C -3.56 0.78 5.50
Si -2.56 -2.57 4.48
Si -1.77 -2.10 8.71
Si -2.04 -0.30 2.61
Si -2.33 -0.20 6.52
C -1.42 -1.53 5.53
C -0.84 -0.80 9.71
C -0.83 0.87 6.96
Si -0.32 -2.31 6.85
Si -0.48 -0.39 4.38
Si 0.15 0.13 8.42
C 1.09 -1.13 7.39
C 0.12 0.88 5.67
Si 1.78 0.11 6.17
H -5.33 -1.24 -0.17
H -5.80 -0.28 1.22
H -3.47 -3.06 1.18
H -5.53 -2.88 2.40
H -2.77 0.03 -0.72
H -4.46 1.69 -0.38
H -5.46 0.51 3.52
H -5.44 -1.18 5.20
H -3.93 -1.75 7.49
H -3.64 -0.45 8.66
H -3.40 1.77 2.40
H -1.96 1.85 1.39
H -4.21 1.33 6.19
H -3.02 1.52 4.90
H -1.79 -3.56 3.68
H -3.54 -3.33 5.30
H -2.21 -3.27 9.50
H -1.39 -1.13 1.55
H -1.51 -0.17 10.28
H -0.12 -1.24 10.40
H -1.16 1.89 7.19
H 0.21 -3.62 6.43
H 0.70 -1.06 3.77
H 1.03 1.15 9.04
H 1.85 -1.69 7.94
H 0.23 1.89 5.27
H 2.65 1.08 6.88
H 2.56 -0.42 5.03